Calculated geometry and vibrations (gas phase, Å, at the energy minimum)

CC(C)c1scc2ccc3cnnc(S(C)(=O)=O)c3c12, C14H14N2O2S2:

34
CC(C)c1scc2ccc3cnnc(S(C)(=O)=O)c3c12 C14H14N2O2S2
C 2.472 -1.400 -1.658
C 1.595 -0.155 -1.489
C 2.056 0.960 -2.422
C 1.580 0.265 -0.046
S 3.036 0.859 0.635
C 2.468 0.775 2.232
C 1.184 0.288 2.270
C 0.481 -0.123 3.449
C -0.687 -0.791 3.330
C -1.313 -0.935 2.042
C -2.552 -1.588 1.925
N -3.260 -1.666 0.815
N -2.839 -0.935 -0.224
C -1.667 -0.328 -0.199
S -1.586 0.847 -1.564
C -3.239 1.461 -1.623
O -1.326 0.164 -2.796
O -0.731 1.921 -1.146
C -0.737 -0.401 0.873
C 0.637 0.060 0.951
H 2.410 -1.758 -2.685
H 2.152 -2.202 -0.993
H 3.516 -1.172 -1.438
H 0.586 -0.441 -1.771
H 1.992 0.623 -3.456
H 3.096 1.225 -2.220
H 1.438 1.846 -2.305
H 3.100 1.036 3.064
H 0.930 0.050 4.417
H -1.204 -1.182 4.196
H -2.980 -2.089 2.785
H -3.494 1.891 -0.659
H -3.201 2.233 -2.389
H -3.914 0.659 -1.896

Vibrational wavenumbers, cm⁻¹: 51, 60, 70, 92, 114, 133, 144, 174, 206, 225, 228, 236, 249, 254, 268, 282, 320, 335, 362, 381, 403, 436, 462, 498, 508, 524, 542, 560, 571, 582, 600, 624, 718, 720, 729, 763, 773, 811, 818, 857, 897, 901, 934, 941, 960, 976, 976, 980, 986, 1023, 1030, 1078, 1139, 1148, 1172, 1177, 1194, 1206, 1242, 1265, 1274, 1328, 1341, 1350, 1370, 1371, 1393, 1401, 1421, 1426, 1440, 1450, 1464, 1491, 1495, 1497, 1507, 1513, 1521, 1552, 1600, 1641, 3030, 3032, 3066, 3103, 3106, 3117, 3136, 3149, 3167, 3176, 3184, 3202, 3204, 3249
Zero-point energy: 679.9 kJ/mol
Entropy at 298.15 K (vibrations below 60 cm^-1 counted as 60): 564.7 J/(mol K)
Rotational constants (GHz): 0.393, 0.319, 0.209

C#CCCN(C)/C=C\C(=C)C, C10H15N:

26
C#CCCN(C)/C=C\C(=C)C C10H15N
C -2.525 -0.662 -2.581
C -1.550 -0.116 -2.127
C -0.378 0.552 -1.569
C -0.662 1.273 -0.248
N -1.137 0.413 0.820
C -2.573 0.441 1.046
C -0.499 -0.768 1.132
C 0.801 -1.129 1.034
C 1.987 -0.343 0.691
C 2.183 0.917 1.109
C 3.039 -1.071 -0.099
H -3.378 -1.147 -2.987
H -0.001 1.285 -2.284
H 0.412 -0.182 -1.415
H -1.427 2.032 -0.408
H 0.257 1.780 0.048
H -3.135 0.007 0.215
H -2.804 -0.106 1.957
H -2.895 1.471 1.185
H -1.178 -1.522 1.512
H 0.991 -2.172 1.263
H 1.466 1.413 1.748
H 3.090 1.451 0.858
H 2.648 -1.397 -1.065
H 3.914 -0.447 -0.269
H 3.355 -1.971 0.433

Vibrational wavenumbers, cm⁻¹: 36, 50, 88, 108, 132, 149, 182, 195, 220, 284, 301, 333, 357, 396, 440, 478, 556, 578, 636, 650, 696, 741, 762, 778, 829, 872, 910, 951, 956, 990, 1026, 1033, 1053, 1069, 1099, 1150, 1190, 1240, 1269, 1276, 1324, 1381, 1401, 1404, 1411, 1440, 1455, 1470, 1483, 1488, 1498, 1500, 1510, 1527, 1668, 1685, 2172, 3020, 3027, 3050, 3055, 3087, 3096, 3098, 3110, 3125, 3132, 3141, 3147, 3166, 3232, 3463
Zero-point energy: 591.1 kJ/mol
Entropy at 298.15 K (vibrations below 60 cm^-1 counted as 60): 466.9 J/(mol K)
Rotational constants (GHz): 1.581, 0.742, 0.633

O=CC[C@@H](C=O)CCO, C6H10O3:

19
O=CC[C@@H](C=O)CCO C6H10O3
O -1.641 0.455 -2.325
C -0.659 1.112 -2.069
C 0.469 0.657 -1.195
C 0.243 -0.686 -0.525
C 1.540 -1.229 0.034
O 2.634 -0.828 -0.278
C -0.881 -0.711 0.515
C -0.735 0.326 1.606
O 0.543 0.136 2.200
H -0.540 2.120 -2.505
H 0.684 1.441 -0.464
H 1.368 0.613 -1.817
H -0.047 -1.407 -1.300
H 1.429 -2.077 0.731
H -0.903 -1.700 0.979
H -1.836 -0.567 0.012
H -0.822 1.337 1.195
H -1.531 0.197 2.343
H 0.687 0.810 2.865

Vibrational wavenumbers, cm⁻¹: 35, 70, 108, 146, 176, 193, 231, 250, 291, 358, 394, 562, 600, 709, 734, 798, 852, 904, 948, 982, 1028, 1043, 1102, 1133, 1165, 1201, 1219, 1268, 1280, 1318, 1335, 1391, 1404, 1416, 1429, 1456, 1460, 1489, 1537, 1772, 1781, 2930, 2945, 3010, 3015, 3041, 3043, 3060, 3074, 3114, 3862
Zero-point energy: 410.7 kJ/mol
Entropy at 298.15 K (vibrations below 60 cm^-1 counted as 60): 414.8 J/(mol K)
Rotational constants (GHz): 2.009, 1.262, 0.925

C=CP(=O)(OC)OC, C4H9O3P:

17
C=CP(=O)(OC)OC C4H9O3P
C -1.414 0.899 -2.180
C -1.305 0.856 -0.852
P 0.180 0.231 -0.106
O 1.242 -0.115 -1.050
O -0.268 -0.976 0.828
C -0.372 -2.276 0.237
O 0.495 1.341 0.966
C 1.700 1.222 1.735
H -2.315 1.256 -2.661
H -0.592 0.581 -2.806
H -2.112 1.172 -0.204
H 0.549 -2.530 -0.280
H -1.206 -2.306 -0.465
H -0.556 -2.971 1.049
H 2.552 1.077 1.075
H 1.618 0.388 2.428
H 1.805 2.151 2.285

Vibrational wavenumbers, cm⁻¹: 64, 73, 99, 102, 118, 167, 215, 230, 288, 363, 427, 469, 526, 612, 739, 831, 859, 1003, 1017, 1029, 1087, 1109, 1189, 1192, 1214, 1217, 1297, 1300, 1437, 1481, 1484, 1508, 1509, 1517, 1518, 1654, 3048, 3057, 3132, 3141, 3146, 3166, 3170, 3180, 3244
Zero-point energy: 354.3 kJ/mol
Entropy at 298.15 K (vibrations below 60 cm^-1 counted as 60): 421.4 J/(mol K)
Rotational constants (GHz): 2.139, 1.638, 1.204

CC[C@@]1(Cc2cccc(COc3ccnnn3)c2)CCO[C@H]1CO, C18H23N3O3:

47
CC[C@@]1(Cc2cccc(COc3ccnnn3)c2)CCO[C@H]1CO C18H23N3O3
C 0.583 -3.309 2.494
C 1.301 -2.015 2.126
C 0.447 -0.740 2.193
C -0.713 -0.747 1.180
C -0.312 -0.758 -0.270
C -0.014 -1.945 -0.939
C 0.392 -1.930 -2.270
C 0.505 -0.726 -2.951
C 0.191 0.470 -2.306
C 0.301 1.772 -3.043
O -0.703 1.885 -4.081
C -1.945 2.176 -3.701
C -2.944 2.194 -4.674
C -4.190 2.511 -4.204
N -4.433 2.783 -2.905
N -3.444 2.750 -2.053
N -2.200 2.451 -2.429
C -0.220 0.442 -0.978
C -0.101 -0.501 3.609
C 1.094 0.069 4.354
O 1.870 0.757 3.372
C 1.330 0.515 2.064
C 2.516 0.483 1.123
O 3.178 1.736 1.126
H -0.303 -3.477 1.882
H 1.248 -4.159 2.348
H 0.269 -3.318 3.537
H 1.705 -2.108 1.116
H 2.163 -1.891 2.784
H -1.352 -1.606 1.390
H -1.320 0.143 1.365
H -0.103 -2.890 -0.419
H 0.623 -2.859 -2.773
H 0.826 -0.710 -3.985
H 0.219 2.617 -2.365
H 1.235 1.831 -3.595
H -2.733 1.973 -5.708
H -5.053 2.560 -4.851
H -0.485 1.373 -0.492
H -0.506 -1.396 4.076
H -0.898 0.244 3.561
H 1.707 -0.718 4.800
H 0.810 0.771 5.138
H 0.699 1.369 1.786
H 3.201 -0.313 1.425
H 2.193 0.300 0.100
H 3.364 1.942 2.047

Vibrational wavenumbers, cm⁻¹: 12, 21, 31, 38, 54, 76, 84, 100, 110, 137, 148, 163, 179, 203, 212, 235, 256, 280, 306, 310, 343, 348, 362, 372, 416, 433, 441, 483, 497, 518, 522, 560, 581, 601, 625, 668, 679, 691, 722, 755, 782, 792, 796, 815, 836, 843, 861, 879, 916, 918, 932, 938, 974, 981, 995, 997, 1005, 1008, 1018, 1026, 1029, 1038, 1047, 1053, 1071, 1075, 1077, 1088, 1112, 1138, 1151, 1167, 1181, 1184, 1196, 1199, 1213, 1238, 1249, 1262, 1279, 1291, 1309, 1314, 1334, 1340, 1343, 1347, 1355, 1364, 1372, 1391, 1395, 1399, 1408, 1418, 1449, 1459, 1482, 1486, 1498, 1502, 1503, 1507, 1513, 1517, 1528, 1542, 1584, 1617, 1637, 1658, 2985, 3030, 3035, 3037, 3043, 3045, 3053, 3076, 3083, 3087, 3091, 3114, 3116, 3123, 3125, 3152, 3172, 3179, 3179, 3199, 3205, 3227, 3816
Zero-point energy: 1034.6 kJ/mol
Entropy at 298.15 K (vibrations below 60 cm^-1 counted as 60): 649.2 J/(mol K)
Rotational constants (GHz): 0.418, 0.121, 0.118